Electron affinities of radicals (computed, gas phase, 298.15 K, machine-learned potential, ±0.02 eV)

radical: anion, electron affinity (eV)
[O]P(=O)(O)CCO: O=P([O-])(O)CCO, 4.571
[O]P(=O)(O)CCc1ccccc1: O=P([O-])(O)CCc1ccccc1, 4.280
[O]P(=O)(O)CCl: O=P([O-])(O)CCl, 4.614
[O]P(=O)(O)CO: O=P([O-])(O)CO, 4.607
[O]P(=O)(O)COC(F)(F)F: O=P([O-])(O)COC(F)(F)F, 4.808
[O]P(=O)(O)COc1ccccc1: O=P([O-])(O)COc1ccccc1, 4.625
[O]P(=O)(O)CS: O=P([O-])(O)CS, 4.539
O=P(O)(O)C[S]: O=P(O)(O)C[S-], 3.073
[O]P(=O)(O)C[SiH3]: O=P([O-])(O)C[SiH3], 4.331
[O]P(=O)(O)Cc1ccc(Cl)cc1: O=P([O-])(O)Cc1ccc(Cl)cc1, 4.510
[O]P(=O)(O)Cc1ccc(F)cc1: O=P([O-])(O)Cc1ccc(F)cc1, 4.463
[O]P(=O)(O)Cc1ccccc1: O=P([O-])(O)Cc1ccccc1, 4.358
[O]P(=O)(O)Cc1ccco1: O=P([O-])(O)Cc1ccco1, 4.435